Calculated conformers (gas phase, atoms numbered as in the SMILES, hydrogens last, ±0.4 kJ/mol)

C[Si](C)(C)[C@@H]1COC(=O)[C@@H]1CF

| conformer | shape | energy above the lowest (kJ/mol) |
| --- | --- | --- |
| 1 | C1-Si2-C5-C6 -177°; C8-C10-C11-F12 172° | 0.00 |
| 2 | C1-Si2-C5-C6 -176°; C8-C10-C11-F12 177° | 1.68 |
| 3 | C1-Si2-C5-C6 -178°; C8-C10-C11-F12 78° | 12.57 |
| 4 | C1-Si2-C5-C6 51°; C8-C10-C11-F12 62° | 13.77 |

C[Si](C)(C)[C@@H]1COC(=O)[C@H]1CF

| conformer | shape | energy above the lowest (kJ/mol) |
| --- | --- | --- |
| 1 | C1-Si2-C5-C6 -156°; C8-C10-C11-F12 -171° | 0.00 |
| 2 | C1-Si2-C5-C6 178°; C8-C10-C11-F12 65° | 5.33 |
| 3 | C1-Si2-C5-C6 -177°; C8-C10-C11-F12 -83° | 13.41 |

C[Si](C)(C)[C@@H]1COC(=O)[C@@H]1Cc1ccccc1

| conformer | shape | energy above the lowest (kJ/mol) |
| --- | --- | --- |
| 1 | C1-Si2-C5-C6 -58°; C8-C10-C11-C12 174°; C10-C11-C12-C13 164° | 0.00 |
| 2 | C1-Si2-C5-C6 176°; C8-C10-C11-C12 161°; C10-C11-C12-C13 135° | 3.66 |
| 3 | C1-Si2-C5-C6 65°; C8-C10-C11-C12 158°; C10-C11-C12-C13 117° | 3.68 |
| 4 | C1-Si2-C5-C6 60°; C8-C10-C11-C12 83°; C10-C11-C12-C13 88° | 3.79 |
| 5 | C1-Si2-C5-C6 68°; C8-C10-C11-C12 151°; C10-C11-C12-C13 95° | 3.81 |

C[Si](C)(C)[C@@H]1COC(=O)[C@@H]1F

| conformer | shape | energy above the lowest (kJ/mol) |
| --- | --- | --- |
| 1 | C1-Si2-C5-C6 167° | 0.00 |
| 2 | C1-Si2-C5-C6 -175° | 2.59 |

C[Si](C)(C)[C@@H]1COC(=O)[C@@H]1S

| conformer | shape | energy above the lowest (kJ/mol) |
| --- | --- | --- |
| 1 | C1-Si2-C5-C6 -73°; C8-C10-S11-H25 53° | 0.00 |
| 2 | C1-Si2-C5-C6 64°; C8-C10-S11-H25 30° | 5.73 |
| 3 | C1-Si2-C5-C6 -76°; C8-C10-S11-H25 -54° | 6.64 |
| 4 | C1-Si2-C5-C6 -170°; C8-C10-S11-H25 -179° | 11.69 |
| 5 | C1-Si2-C5-C6 -72°; C8-C10-S11-H25 178° | 11.77 |

C[Si](C)(C)[C@@H]1COC(=O)[C@@H]1c1ccc(C#N)cc1

| conformer | shape | energy above the lowest (kJ/mol) |
| --- | --- | --- |
| 1 | C1-Si2-C5-C6 59°; C8-C10-C11-C12 -38° | 0.00 |
| 2 | C1-Si2-C5-C6 -60°; C8-C10-C11-C12 166° | 1.79 |